## Conformers (computed, isolated molecules, atoms numbered as in the SMILES, hydrogens last, machine-learned potential, ±0.4 kJ/mol)

### CC[C@H]1CC[C@@H](C(F)(F)F)C1

conformer	shape	relative energy (kJ/mol)
1	C1-C2-C3-C4 -179°; C5-C6-C7-F8 -64°	0.00
2	C1-C2-C3-C4 63°; C5-C6-C7-F8 -59°	1.86
3	C1-C2-C3-C4 -66°; C5-C6-C7-F8 60°	7.67

### CC[C@H]1CC[C@H](C)C1

conformer	shape	relative energy (kJ/mol)
1	C1-C2-C3-C4 178°	0.00
2	C1-C2-C3-C4 62°	0.05
3	C1-C2-C3-C4 65°	0.72
4	C1-C2-C3-C4 178°	2.17
5	C1-C2-C3-C4 -57°	6.81